Calculated effects of one substituent (gas phase, 298.15 K, ±0.03 eV)

Deprotonation enthalpy:

substituent,molecule,product,deprotonation enthalpy (eV)
4-nitrophenyl,COCC(CC=O)c1ccc([N+](=O)[O-])cc1,COCC([CH-]C=O)c1ccc([N+](=O)[O-])cc1,15.053
methylthio,COCC(CC=O)SC,COCC([CH-]C=O)SC,15.295
methoxy,COCC(CC=O)OC,COCC([CH-]C=O)OC,15.367
trimethylsilyl,COCC(CC=O)[Si](C)(C)C,COCC([CH-]C=O)[Si](C)(C)C,15.421
4-methoxyphenyl,COCC(CC=O)c1ccc(OC)cc1,COCC([CH-]C=O)c1ccc(OC)cc1,15.512
allyl,C=CCC(CC=O)COC,C=CCC([CH-]C=O)COC,15.592
H,COCCCC=O,COCC[CH-]C=O,15.698

Hydrolysis of the C(=O)-N bond with O:

substituent,molecule,product,reaction enthalpy (eV)
cyano,COCC(=O)Nc1cccc(C#N)c1,COCC(=O)O + N#Cc1cccc(N)c1,0.237
nitro,COCC(=O)Nc1cccc([N+](=O)[O-])c1,COCC(=O)O + Nc1cccc([N+](=O)[O-])c1,0.238
methylsulfonyl,COCC(=O)Nc1cccc(S(C)(=O)=O)c1,COCC(=O)O + CS(=O)(=O)c1cccc(N)c1,0.238
chloro,COCC(=O)Nc1cccc(Cl)c1,COCC(=O)O + Nc1cccc(Cl)c1,0.241
bromo,COCC(=O)Nc1cccc(Br)c1,COCC(=O)O + Nc1cccc(Br)c1,0.241
trifluoromethyl,COCC(=O)Nc1cccc(C(F)(F)F)c1,COCC(=O)O + Nc1cccc(C(F)(F)F)c1,0.242
fluoro,COCC(=O)Nc1cccc(F)c1,COCC(=O)O + Nc1cccc(F)c1,0.247
formyl,COCC(=O)Nc1cccc(C=O)c1,COCC(=O)O + Nc1cccc(C=O)c1,0.251
carboxy,COCC(=O)Nc1cccc(C(=O)O)c1,COCC(=O)O + Nc1cccc(C(=O)O)c1,0.256
methoxycarbonyl,COCC(=O)Nc1cccc(C(=O)OC)c1,COC(=O)c1cccc(N)c1 + COCC(=O)O,0.260
acetyl,COCC(=O)Nc1cccc(C(C)=O)c1,CC(=O)c1cccc(N)c1 + COCC(=O)O,0.260
phenyl,COCC(=O)Nc1cccc(-c2ccccc2)c1,COCC(=O)O + Nc1cccc(-c2ccccc2)c1,0.264
mercapto,COCC(=O)Nc1cccc(S)c1,COCC(=O)O + Nc1cccc(S)c1,0.265
cyclopropyl,COCC(=O)Nc1cccc(C2CC2)c1,COCC(=O)O + Nc1cccc(C2CC2)c1,0.266
methyl,COCC(=O)Nc1cccc(C)c1,COCC(=O)O + Cc1cccc(N)c1,0.266
aminomethyl,COCC(=O)Nc1cccc(CN)c1,COCC(=O)O + NCc1cccc(N)c1,0.268
ethyl,CCc1cccc(NC(=O)COC)c1,CCc1cccc(N)c1 + COCC(=O)O,0.269
isopropyl,COCC(=O)Nc1cccc(C(C)C)c1,CC(C)c1cccc(N)c1 + COCC(=O)O,0.280
amino,COCC(=O)Nc1cccc(N)c1,COCC(=O)O + Nc1cccc(N)c1,0.281
hydroxy,COCC(=O)Nc1cccc(O)c1,COCC(=O)O + Nc1cccc(O)c1,0.281

Oxime formation with NO:

substituent,molecule,product,reaction enthalpy (eV)
carboxy,O=C(O)CC(=O)c1ccc([N+](=O)[O-])cc1,O=C(O)CC(=NO)c1ccc([N+](=O)[O-])cc1 + O,-0.535
isopropenyl,C=C(C)CC(=O)c1ccc([N+](=O)[O-])cc1,C=C(C)CC(=NO)c1ccc([N+](=O)[O-])cc1 + O,-0.518
H,CC(=O)c1ccc([N+](=O)[O-])cc1,CC(=NO)c1ccc([N+](=O)[O-])cc1 + O,-0.482
dihydroxyboryl,O=C(CB(O)O)c1ccc([N+](=O)[O-])cc1,O=[N+]([O-])c1ccc(C(CB(O)O)=NO)cc1 + O,-0.480
acetoxy,CC(=O)OCC(=O)c1ccc([N+](=O)[O-])cc1,CC(=O)OCC(=NO)c1ccc([N+](=O)[O-])cc1 + O,-0.476
cyclobutyl,O=C(CC1CCC1)c1ccc([N+](=O)[O-])cc1,O=[N+]([O-])c1ccc(C(CC2CCC2)=NO)cc1 + O,-0.450